# Calculated tautomeric equilibria (gas phase, 298.15 K, ±2 kJ/mol)

tautomer A: tautomer B, ΔH (A to B) (kJ/mol), ΔG (A to B) (kJ/mol), B at equilibrium (%)
- CC(=O)NC1CCC(c2ccc(C#N)cc2)C1: CC(O)=NC1CCC(c2ccc(C#N)cc2)C1, 51, 51, <1
- CC(=O)NC1CCC(c2ccc(C#N)cc2)C1: C=C(O)NC1CCC(c2ccc(C#N)cc2)C1, 106, 108, <1
- CN(C)CC(=O)c1ccc(C(F)(F)F)cc1: CN(C)C=C(O)c1ccc(C(F)(F)F)cc1, 20, 20, <1
- CC(=O)NCC(O)CC(N)=O: CC(O)=NCC(O)CC(N)=O, 68, 64, <1
- CC(=O)NCC(O)CC(N)=O: CC(O)=NCC(O)CC(=N)O, 117, 114, <1
- CC(=O)NCC(O)CC(N)=O: CC(O)=NCC(O)C=C(N)O, 157, 156, <1
- CC(=O)NCC(O)CC(N)=O: C=C(O)NCC(O)CC(N)=O, 119, 116, <1
- CSCOC(=O)NCC(N)=O: CSCOC(O)=NC=C(N)O, 156, 154, <1
- CSCOC(=O)NCC(N)=O: CSCOC(O)=NCC(N)=O, 71, 73, <1
- CSCOC(=O)NCC(N)=O: CSCOC(O)=NCC(=N)O, 126, 126, <1
- CSCOC(=O)NCC(N)=O: CSCOC(=O)NC=C(N)O, 87, 88, <1